## Conformers of CC(C)[C@H]1CCCNC1 (computed, isolated molecules, atoms numbered as in the SMILES, hydrogens last, ±0.1 kcal/mol)

conformer: shape, energy above the lowest (kcal/mol)
1: C1-C2-C4-C5 -180°; C2 on C4 equatorial, 0.00
2: C1-C2-C4-C5 -179°; C2 on C4 equatorial, 0.69
3: C1-C2-C4-C5 62°, 5.91
4: C1-C2-C4-C5 58°, 6.25
5: C1-C2-C4-C5 -74°, 6.30